Bonds broken and formed (computed, isolated molecules, 298.15 K, bond dissociation enthalpies in kJ/mol, ±2 kJ/mol)

NCNCCc1ccccc1 + ammonia (N) -> NCCc1ccccc1 + NCN: ΔH 17 kJ/mol
  broken: C-N in NCNCCc1ccccc1 349, N-H in ammonia (N) 449
  formed: C-N in NCCc1ccccc1 363, N-H in NCN 418